Electron affinities of radicals, calculated (isolated molecules, 298.15 K, ±0.6 kcal/mol)

| radical | anion | electron affinity (kcal/mol) |
| --- | --- | --- |
| C1=C2CCCC2=C[N]1 | c1[n-]cc2c1CCC2 | 47.1 |
| O=C(O)[C](NC1CCC1)C1CCC1 | O=C(O)[C-](NC1CCC1)C1CCC1 | 28.1 |
| [CH2]C(=O)NC(O)NC(=O)c1ccccc1 | [CH2-]C(=O)NC(O)NC(=O)c1ccccc1 | 54.4 |
| CC(=O)[N]C(O)NC(=O)c1ccccc1 | CC(=O)[N-]C(O)NC(=O)c1ccccc1 | 82.9 |
| CC(=O)NC([O])NC(=O)c1ccccc1 | CC(=O)NC([O-])NC(=O)c1ccccc1 | 77.4 |
| CC(=O)NC(O)[N]C(=O)c1ccccc1 | CC(=O)NC(O)[N-]C(=O)c1ccccc1 | 84.6 |
| [NH]C(=O)CC(O)CCc1ccccc1 | [NH-]C(=O)CC(O)CCc1ccccc1 | 78.5 |
| NC(=O)[CH]C(O)CCc1ccccc1 | NC(=O)[CH-]C(O)CCc1ccccc1 | 43.8 |
| NC(=O)CC([O])CCc1ccccc1 | NC(=O)CC([O-])CCc1ccccc1 | 70.5 |
| CC[CH]S(=O)(=O)NCC=O | CC[CH-]S(=O)(=O)NCC=O | 48.0 |
| CCCS(=O)(=O)[N]CC=O | CCCS(=O)(=O)[N-]CC=O | 77.7 |
| CCCS(=O)(=O)N[CH]C=O | CCCS(=O)(=O)N[CH-]C=O | 54.0 |
| [C]#CCCC(C=O)c1ccc(Cl)cc1 | [C-]#CCCC(C=O)c1ccc(Cl)cc1 | 77.9 |
| C#CCC[C](C=O)c1ccc(Cl)cc1 | C#CCC[C-](C=O)c1ccc(Cl)cc1 | 55.1 |